Conformers, calculated (gas phase, atoms numbered as in the SMILES, hydrogens last, machine-learned potential, ±0.004 eV)

CC#CCP(C)(C)=O:

conformer: shape, energy above the lowest (eV)
- 1: C3-C4-P5-C6 -55°, 0.000
- 2: C3-C4-P5-C6 -170°, 0.082
- 3: C3-C4-P5-C6 -59°, 0.082

C[Si](C)(C)c1nnoc1Nc1ccccc1S(N)(=O)=O:

- 1: C1-Si2-C5-N6 -119°; O8-C9-N10-C11 -6°; C9-N10-C11-C12 -17°; C15-C16-S17-N18 108°; C16-S17-N18-H35 -93°; hydrogen bond N10-H···O19 1.92 Å, 0.000
- 2: C1-Si2-C5-N6 -34°; O8-C9-N10-C11 -144°; C9-N10-C11-C12 25°; C15-C16-S17-N18 -111°; C16-S17-N18-H35 101°; hydrogen bond N10-H···O20 2.05 Å, 0.062
- 3: C1-Si2-C5-N6 -152°; O8-C9-N10-C11 -141°; C9-N10-C11-C12 21°; C15-C16-S17-N18 -110°; C16-S17-N18-H35 -133°; hydrogen bond N10-H···O19 2.04 Å, 0.063
- 4: C1-Si2-C5-N6 -59°; O8-C9-N10-C11 -11°; C9-N10-C11-C12 -27°; C15-C16-S17-N18 -20°; C16-S17-N18-H35 126°; hydrogen bond N10-H···O20 2.00 Å, 0.111

CC(=O)CC(=N)OCOC(C)=O:

- 1: C1-C2-C4-C5 -71°; C2-C4-C5-N6 -84°; C4-C5-O7-C8 -171°; C5-O7-C8-O9 173°; O7-C8-O9-C10 -77°, 0.000
- 2: C1-C2-C4-C5 -93°; C2-C4-C5-N6 -113°; C4-C5-O7-C8 178°; C5-O7-C8-O9 177°; O7-C8-O9-C10 80°, 0.058
- 3: C1-C2-C4-C5 -65°; C2-C4-C5-N6 -86°; C4-C5-O7-C8 -180°; C5-O7-C8-O9 178°; O7-C8-O9-C10 81°, 0.058
- 4: C1-C2-C4-C5 -39°; C2-C4-C5-N6 118°; C4-C5-O7-C8 -178°; C5-O7-C8-O9 179°; O7-C8-O9-C10 -81°, 0.066
- 5: C1-C2-C4-C5 40°; C2-C4-C5-N6 -119°; C4-C5-O7-C8 178°; C5-O7-C8-O9 -81°; O7-C8-O9-C10 178°, 0.099